## Calculated conformers (isolated molecules, atoms numbered as in the SMILES, hydrogens last, ±0.1 kcal/mol)

### CC(C)c1cnc(N)s1

| conformer | shape | energy above the lowest (kcal/mol) |
| --- | --- | --- |
| 1 | C1-C2-C4-C5 118°; N6-C7-N8-H18 148° | 0.00 |
| 2 | C1-C2-C4-C5 -61°; N6-C7-N8-H18 17° | 1.51 |

### O=C(/C=C/[C@@H]1CO1)OCB(O)O

| conformer | shape | energy above the lowest (kcal/mol) |
| --- | --- | --- |
| 1 | O1-C2-C3-C4 -179°; C3-C4-C5-C6 -149°; O1-C2-O8-C9 5°; C2-O8-C9-B10 -73°; O8-C9-B10-O11 55°; hydrogen bond O11-H···O1 1.89 Å | 0.00 |
| 2 | O1-C2-C3-C4 178°; C3-C4-C5-C6 -149°; O1-C2-O8-C9 -1°; C2-O8-C9-B10 -52°; O8-C9-B10-O11 145° | 2.24 |
| 3 | O1-C2-C3-C4 -1°; C3-C4-C5-C6 -149°; O1-C2-O8-C9 -1°; C2-O8-C9-B10 48°; O8-C9-B10-O11 -145° | 3.64 |
| 4 | O1-C2-C3-C4 -177°; C3-C4-C5-C6 -148°; O1-C2-O8-C9 0°; C2-O8-C9-B10 -69°; O8-C9-B10-O11 158° | 3.83 |

### O=C(/C=C\[C@@H]1CO1)OCB(O)O

| conformer | shape | energy above the lowest (kcal/mol) |
| --- | --- | --- |
| 1 | O1-C2-C3-C4 3°; C3-C4-C5-C6 -142°; O1-C2-O8-C9 5°; C2-O8-C9-B10 -74°; O8-C9-B10-O11 -127°; hydrogen bond O12-H···O1 1.90 Å | 0.00 |
| 2 | O1-C2-C3-C4 6°; C3-C4-C5-C6 -140°; O1-C2-O8-C9 0°; C2-O8-C9-B10 177°; O8-C9-B10-O11 -1° | 0.48 |
| 3 | O1-C2-C3-C4 -173°; C3-C4-C5-C6 140°; O1-C2-O8-C9 3°; C2-O8-C9-B10 160°; O8-C9-B10-O11 167°; hydrogen bond O12-H···O7 1.88 Å | 1.10 |

### O=[N+]([O-])COCCCO

| conformer | shape | energy above the lowest (kcal/mol) |
| --- | --- | --- |
| 1 | O1-N2-C4-O5 -178°; N2-C4-O5-C6 81°; C4-O5-C6-C7 -169°; O5-C6-C7-C8 59°; C6-C7-C8-O9 56°; hydrogen bond O9-H···O3 2.10 Å | 0.00 |
| 2 | O1-N2-C4-O5 -173°; N2-C4-O5-C6 81°; C4-O5-C6-C7 -165°; O5-C6-C7-C8 73°; C6-C7-C8-O9 -70°; hydrogen bond O9-H···O3 2.23 Å | 1.29 |
| 3 | O1-N2-C4-O5 0°; N2-C4-O5-C6 -79°; C4-O5-C6-C7 -172°; O5-C6-C7-C8 64°; C6-C7-C8-O9 62° | 1.78 |
| 4 | O1-N2-C4-O5 -1°; N2-C4-O5-C6 80°; C4-O5-C6-C7 177°; O5-C6-C7-C8 -59°; C6-C7-C8-O9 77°; hydrogen bond O9-H···O5 2.07 Å | 2.17 |